## Electron affinities of radicals (calculated, gas phase, 298.15 K, from a machine-learned potential, ±2 kJ/mol)

radical	anion	electron affinity (kJ/mol)
[C]#CCN1CC1c1ccc(C(F)(F)F)cc1	[C-]#CCN1CC1c1ccc(C(F)(F)F)cc1	336.9
[C]#CCN1CC1c1ccc(C)cc1	[C-]#CCN1CC1c1ccc(C)cc1	317.2
[C]#CCN1CC1c1ccc(OC)cc1	[C-]#CCN1CC1c1ccc(OC)cc1	317.0
[CH2]S(=O)N1CC1C(=C)C	C=C(C)C1CN1S([CH2-])=O	185.0